# Calculated conformers (gas phase, atoms numbered as in the SMILES, hydrogens last, ±0.4 kJ/mol)

## CC(=O)Nc1ccccc1C(=O)CS(N)(=O)=O

conformer: shape, relative energy (kJ/mol)
- 1: C1-C2-N4-C5 180°; C2-N4-C5-C6 -30°; C9-C10-C11-O12 -34°; C10-C11-C13-S14 121°; C11-C13-S14-N15 64°; hydrogen bond N4-H···O16 1.93 Å; hydrogen bond N15-H···O12 2.26 Å, 0.00
- 2: C1-C2-N4-C5 178°; C2-N4-C5-C6 3°; C9-C10-C11-O12 174°; C10-C11-C13-S14 -168°; C11-C13-S14-N15 -61°; hydrogen bond N4-H···O12 1.81 Å, 0.70
- 3: C1-C2-N4-C5 178°; C2-N4-C5-C6 0°; C9-C10-C11-O12 -176°; C10-C11-C13-S14 169°; C11-C13-S14-N15 60°; hydrogen bond N4-H···O12 1.80 Å, 0.74
- 4: C1-C2-N4-C5 -177°; C2-N4-C5-C6 -4°; C9-C10-C11-O12 -177°; C10-C11-C13-S14 -86°; C11-C13-S14-N15 -164°; hydrogen bond N4-H···O12 1.79 Å, 5.49
- 5: C1-C2-N4-C5 -176°; C2-N4-C5-C6 -11°; C9-C10-C11-O12 -165°; C10-C11-C13-S14 80°; C11-C13-S14-N15 -85°; hydrogen bond N4-H···O12 1.81 Å, 6.66

## O=C(O)[C@@H](CCO)[C@@H]1CO1

- 1: O1-C2-O3-H11 176°; O1-C2-C4-C5 90°; C2-C4-C5-C6 -49°; C4-C5-C6-O7 -50°; C5-C6-O7-H17 82°; hydrogen bond O3-H···O10 1.77 Å; hydrogen bond O7-H···O1 2.15 Å, 0.00
- 2: O1-C2-O3-H11 -1°; O1-C2-C4-C5 -82°; C2-C4-C5-C6 -54°; C4-C5-C6-O7 -56°; C5-C6-O7-H17 80°, 3.62
- 3: O1-C2-O3-H11 0°; O1-C2-C4-C5 91°; C2-C4-C5-C6 -65°; C4-C5-C6-O7 74°; C5-C6-O7-H17 -76°; hydrogen bond O7-H···O1 2.08 Å, 5.64
- 4: O1-C2-O3-H11 -175°; O1-C2-C4-C5 4°; C2-C4-C5-C6 -176°; C4-C5-C6-O7 55°; C5-C6-O7-H17 169°; hydrogen bond O3-H···O10 1.92 Å, 7.41
- 5: O1-C2-O3-H11 179°; O1-C2-C4-C5 -125°; C2-C4-C5-C6 -101°; C4-C5-C6-O7 61°; C5-C6-O7-H17 -172°; hydrogen bond O3-H···O7 1.75 Å, 7.74

## O=C(O)[C@@H](CCO)[C@H]1CO1

- 1: O1-C2-O3-H11 1°; O1-C2-C4-C5 -105°; C2-C4-C5-C6 -176°; C4-C5-C6-O7 -76°; C5-C6-O7-H17 79°; hydrogen bond O7-H···O10 1.96 Å, 0.00
- 2: O1-C2-O3-H11 0°; O1-C2-C4-C5 86°; C2-C4-C5-C6 -50°; C4-C5-C6-O7 -50°; C5-C6-O7-H17 81°; hydrogen bond O7-H···O1 2.22 Å, 2.41
- 3: O1-C2-O3-H11 178°; O1-C2-C4-C5 -124°; C2-C4-C5-C6 -102°; C4-C5-C6-O7 61°; C5-C6-O7-H17 -171°; hydrogen bond O3-H···O7 1.76 Å, 6.09
- 4: O1-C2-O3-H11 -173°; O1-C2-C4-C5 11°; C2-C4-C5-C6 67°; C4-C5-C6-O7 70°; C5-C6-O7-H17 177°; hydrogen bond O3-H···O10 1.77 Å, 6.56
- 5: O1-C2-O3-H11 -3°; O1-C2-C4-C5 -41°; C2-C4-C5-C6 -67°; C4-C5-C6-O7 -60°; C5-C6-O7-H17 -72°, 8.16

## c1cc2c(cc1/N=N/[C@@]13COC[C@H]1SC3)NCCC2

- 1: C5-C6-N7-N8 -7°; N7-N8-C9-C10 90°, 0.00
- 2: C5-C6-N7-N8 171°; N7-N8-C9-C10 88°, 1.07